# Bonds broken and formed (calculated, gas phase, 298.15 K, bond dissociation enthalpies in kJ/mol, ±2 kJ/mol)

CC(O[N+](=O)[O-])OC(F)(F)F + O (water) -> CC(OO)OC(F)(F)F + O=[NH+][O-]; broken O-N in CC(O[N+](=O)[O-])OC(F)(F)F 154.7, O-H in O (water) 496.4; formed O-O in CC(OO)OC(F)(F)F 185.9, N-H in O=[NH+][O-] 294.5; ΔH 651.1 - 480.4 = 170.7 kJ/mol